## Reaction enthalpies from bond strengths (calculated, gas phase, 298.15 K, bond dissociation enthalpies in kcal/mol, machine-learned potential, ±0.4 kcal/mol)

C#CC=CCC + hydrogen chloride (Cl) -> chloroacetylene (C#CCl) + 1-butene (C=CCC); broken C-C in C#CC=CCC 139.2, Cl-H in hydrogen chloride (Cl) 103.0; formed C-Cl in chloroacetylene (C#CCl) 109.6, C-H in 1-butene (C=CCC) 111.4; ΔH 242.2 - 221.0 = 21.2 kcal/mol